# Computed deprotonation enthalpies (gas phase, 298.15 K, from a machine-learned potential, ±0.4 kcal/mol)

## NC(=O)C=CCl

ion formed	atom	deprotonation enthalpy (kcal/mol)
[NH-]C(=O)C=CCl	N	351.5

## OC1COC(Cl)C1

ion formed	atom	deprotonation enthalpy (kcal/mol)
[O-]C1COC(Cl)C1	O	364.2

## CS(=O)CC(=N)CF

ion formed	atom	deprotonation enthalpy (kcal/mol)
CS(=O)[CH-]C(=N)CF	C	352.7
[CH2-]S(=O)CC(=N)CF	C	366.6

## [N-]=[N+]=CC(N)=O

ion formed	atom	deprotonation enthalpy (kcal/mol)
[N-]=[N+]=CC([NH-])=O	N	354.1

## O=C(O)C1CCCO1

ion formed	atom	deprotonation enthalpy (kcal/mol)
O=C([O-])C1CCCO1	O	342.7
O=C(O)[C-]1CCCO1	C	372.7